Bonds broken and formed (computed, isolated molecules, 298.15 K, bond dissociation enthalpies in kcal/mol, ±0.6 kcal/mol)

C#Cc1cccc(C=CCC(=O)OC)c1 + BrBr -> COC(=O)CC=CBr + C#Cc1cccc(Br)c1: ΔH 0.0 kcal/mol
  broken: C-C in C#Cc1cccc(C=CCC(=O)OC)c1 117.1, Br-Br in BrBr 46.0
  formed: C-Br in COC(=O)CC=CBr 81.3, C-Br in C#Cc1cccc(Br)c1 81.8

C#Cc1cccc(C=CCC(C)(C)C)c1 + O -> CC(C)(C)CO + C#Cc1cccc(C=C)c1: ΔH 14.6 kcal/mol
  broken: C-C in C#Cc1cccc(C=CCC(C)(C)C)c1 101.8, O-H in O 118.6
  formed: C-O in CC(C)(C)CO 94.9, C-H in C#Cc1cccc(C=C)c1 110.9

C#Cc1cccc(C=CCC(C)C)c1 + ClCl -> C#Cc1cc(C=CCC(C)C)ccc1Cl + Cl: ΔH -28.3 kcal/mol
  broken: C-H in C#Cc1cccc(C=CCC(C)C)c1 114.3, Cl-Cl in ClCl 57.8
  formed: C-Cl in C#Cc1cc(C=CCC(C)C)ccc1Cl 97.4, H-Cl in Cl 103.0